Deprotonation enthalpies (computed, isolated molecules, 298.15 K, machine-learned potential, ±0.5 kcal/mol)

CC(=O)NC1(C)CCC1

ion formed,atom,deprotonation enthalpy (kcal/mol)
CC(=O)[N-]C1(C)CCC1,N,358.2
[CH2-]C(=O)NC1(C)CCC1,C,375.5

CC(=O)NC1CCCS1

ion formed,atom,deprotonation enthalpy (kcal/mol)
CC(=O)[N-]C1CCCS1,N,355.5
[CH2-]C(=O)NC1CCCS1,C,373.1

CC(=O)NC1CCOO1

ion formed,atom,deprotonation enthalpy (kcal/mol)
CC(=O)[N-]C1CCOO1,N,352.0
[CH2-]C(=O)NC1CCOO1,C,370.4

CC(=O)NC1CCSC1

ion formed,atom,deprotonation enthalpy (kcal/mol)
CC(=O)[N-]C1CCSC1,N,353.8
[CH2-]C(=O)NC1CCSC1,C,372.4

CC(=O)NC1CNC1

ion formed,atom,deprotonation enthalpy (kcal/mol)
CC(=O)[N-]C1CNC1,N,355.6
[CH2-]C(=O)NC1CNC1,C,374.3
CC(=O)NC1C[N-]C1,N,383.9

CC(=O)NC1CNCS1

ion formed,atom,deprotonation enthalpy (kcal/mol)
CC(=O)[N-]C1CNCS1,N,351.1
[CH2-]C(=O)NC1CNCS1,C,369.6

CC(=O)NC1CSC1

ion formed,atom,deprotonation enthalpy (kcal/mol)
CC(=O)[N-]C1CSC1,N,350.4
[CH2-]C(=O)NC1CSC1,C,369.8

CC(=O)Nc1ccns1

ion formed,atom,deprotonation enthalpy (kcal/mol)
CC(=O)[N-]c1ccns1,N,334.5
[CH2-]C(=O)Nc1ccns1,C,357.6

CC(=O)Nc1ccsn1

ion formed,atom,deprotonation enthalpy (kcal/mol)
CC(=O)[N-]c1ccsn1,N,347.0
[CH2-]C(=O)Nc1ccsn1,C,363.5

CC(=O)Nc1cnon1

ion formed,atom,deprotonation enthalpy (kcal/mol)
CC(=O)[N-]c1cnon1,N,335.9
[CH2-]C(=O)Nc1cnon1,C,355.9

CC(=O)Nc1conn1

ion formed,atom,deprotonation enthalpy (kcal/mol)
CC(=O)[N-]c1conn1,N,338.4
[CH2-]C(=O)Nc1conn1,C,360.7

CC(=O)Nc1ncon1

ion formed,atom,deprotonation enthalpy (kcal/mol)
CC(=O)[N-]c1ncon1,N,344.6
[CH2-]C(=O)Nc1ncon1,C,363.1